Geometry and vibrations, computed (isolated molecules, Å, at the energy minimum):

CCO[C@H]1COCO[C@H]2C[C@H](NO)C[C@@H]2C1, C11H21NO4

Vibrational wavenumbers, cm⁻¹: 38, 42, 62, 90, 101, 122, 140, 177, 208, 219, 256, 270, 283, 298, 305, 341, 381, 423, 431, 457, 473, 483, 526, 561, 605, 680, 756, 803, 820, 834, 864, 883, 913, 924, 931, 959, 973, 989, 1012, 1040, 1054, 1062, 1099, 1112, 1115, 1125, 1145, 1147, 1162, 1170, 1185, 1190, 1193, 1221, 1254, 1262, 1271, 1295, 1301, 1309, 1314, 1331, 1337, 1347, 1351, 1372, 1372, 1390, 1403, 1406, 1407, 1415, 1422, 1442, 1452, 1477, 1480, 1492, 1495, 1500, 1503, 1509, 1515, 1532, 2940, 2970, 2980, 2983, 2998, 3015, 3021, 3031, 3041, 3050, 3064, 3070, 3071, 3079, 3120, 3129, 3130, 3132, 3136, 3447, 3841
Zero-point energy: 8.918 eV
Entropy at 298.15 K (vibrations below 60 cm^-1 counted as 60): 530.9 J/(mol K)
Rotational constants (GHz): 0.843, 0.294, 0.247

37
C11H21NO4
H 0.1202 -5.1049 2.0118
H 0.8360 -0.2294 -0.1767
O -0.6066 -2.2501 0.4937
O -0.3280 -0.1719 2.3733
C 0.1844 -4.3494 1.2301
H 1.2058 -3.9768 1.1906
H 0.6593 1.2844 3.3362
C 0.5783 0.8115 -2.0360
N 1.9301 2.7887 -2.8871
H -2.1059 -1.1168 2.5879
H 0.0750 3.3985 -1.2272
O 2.4717 1.9294 -3.9098
H -1.2474 -0.9833 -1.5591
H -2.0594 0.3900 -0.8278
C 0.0872 1.7431 0.1623
H -2.5629 -1.6295 0.3683
H -2.2159 0.4245 1.7445
C -1.6080 -0.4793 1.8554
C 0.0275 1.1798 2.4586
H 1.0701 3.1304 -3.3092
C 1.5559 1.9483 -1.7619
O 0.7918 1.6443 1.3938
H 3.3317 2.3214 -4.0716
H 1.4508 3.4155 -0.1211
H -0.8811 1.7892 2.5599
C 0.0880 0.4149 -0.6406
C -1.5559 -1.2056 0.5118
H 2.4768 1.5458 -1.3364
H 1.0167 -0.0218 -2.5805
C 0.8104 2.7702 -0.7163
H -1.8040 -3.5656 1.5374
H -0.9372 2.0711 0.3801
H -0.5386 -2.7670 2.4916
C -0.7651 -3.2122 1.5189
H -0.0521 -4.8123 0.2743
H -0.2565 1.2010 -2.6320
C -1.2432 -0.3262 -0.6872

CCO[C@H]1COCO[C@H]2C[C@@H](NO)C[C@H]2C1, C11H21NO4

Vibrational wavenumbers, cm⁻¹: 30, 45, 66, 75, 83, 107, 158, 180, 197, 234, 246, 248, 287, 305, 324, 333, 362, 393, 430, 451, 480, 498, 527, 564, 596, 638, 670, 805, 823, 868, 890, 895, 913, 923, 927, 980, 996, 1010, 1030, 1048, 1057, 1074, 1090, 1109, 1115, 1140, 1152, 1155, 1170, 1178, 1186, 1191, 1192, 1224, 1241, 1247, 1272, 1287, 1306, 1310, 1315, 1329, 1337, 1342, 1356, 1363, 1364, 1381, 1401, 1412, 1416, 1421, 1422, 1441, 1449, 1480, 1490, 1492, 1493, 1506, 1509, 1511, 1521, 1534, 2980, 2987, 2991, 3013, 3024, 3028, 3031, 3036, 3038, 3046, 3048, 3050, 3086, 3087, 3104, 3107, 3112, 3130, 3136, 3472, 3839
Zero-point energy: 8.924 eV
Entropy at 298.15 K (vibrations below 60 cm^-1 counted as 60): 535.7 J/(mol K)
Rotational constants (GHz): 0.741, 0.289, 0.218

37
C11H21NO4
C 3.5213 -1.0899 0.0784
O 2.8606 -0.0677 0.7986
O -1.2669 1.5323 1.3317
H 1.3262 1.4807 2.1743
H -0.8423 0.2583 -2.2248
H -0.6143 2.1076 3.1198
H 5.4486 -0.4787 0.7956
H -1.1934 -1.4660 -2.0751
H 1.1339 -0.3316 -1.0366
H -0.8237 -1.4287 0.2754
C 1.4881 -0.3357 1.0484
H 1.3518 -1.4092 1.2371
C -1.3443 -0.4938 -1.6096
C -2.7631 1.0185 -0.4726
H -2.2981 1.9006 -0.9188
O -0.1244 0.1317 2.8050
H -4.2926 0.7209 -2.5985
C 4.9467 -0.6523 -0.1540
C 1.1879 0.4086 2.3367
H 3.4882 -2.0219 0.6540
H -3.0461 -0.5265 -4.3991
C 0.6406 0.0741 -0.1503
O -3.5519 -0.7531 -3.6164
H -1.9270 0.8792 3.1656
H -2.3999 -0.1702 1.2876
N -3.3464 0.3945 -2.7686
H 1.8916 0.0769 3.0990
C -2.8085 -0.0935 -1.5086
H -3.7351 1.3029 -0.0716
C -1.8329 0.4597 0.5951
H -3.4040 -0.9367 -1.1358
H 0.6622 1.1613 -0.2486
H 5.4928 -1.4182 -0.7028
H 4.9684 0.2711 -0.7290
C -1.0113 1.1989 2.6635
H 3.0192 -1.2738 -0.8772
C -0.8020 -0.4305 -0.1676

CCO[C@H]1COCO[C@H]2C[C@@H](NO)C[C@@H]2C1, C11H21NO4

Vibrational wavenumbers, cm⁻¹: 27, 39, 48, 84, 96, 132, 166, 185, 208, 237, 248, 257, 285, 316, 331, 343, 360, 391, 402, 431, 482, 510, 526, 553, 640, 671, 682, 797, 823, 832, 842, 899, 912, 920, 941, 979, 989, 1003, 1025, 1038, 1048, 1061, 1088, 1098, 1118, 1130, 1140, 1145, 1160, 1175, 1184, 1190, 1209, 1214, 1238, 1256, 1274, 1282, 1307, 1310, 1316, 1320, 1324, 1338, 1350, 1359, 1364, 1387, 1396, 1401, 1411, 1414, 1426, 1440, 1452, 1477, 1488, 1492, 1500, 1501, 1508, 1511, 1524, 1534, 2989, 2990, 2995, 3015, 3026, 3026, 3030, 3038, 3050, 3050, 3055, 3078, 3082, 3090, 3110, 3112, 3120, 3130, 3135, 3452, 3839
Zero-point energy: 8.922 eV
Entropy at 298.15 K (vibrations below 60 cm^-1 counted as 60): 530.1 J/(mol K)
Rotational constants (GHz): 0.587, 0.392, 0.262

37
C11H21NO4
C 0.1198 0.5246 -0.4773
H 1.0850 -2.0635 0.4146
H -2.0917 -2.4304 3.5940
C 0.4353 0.5162 -2.8779
O 1.7080 -1.0533 -1.6005
H -3.5348 1.8264 -3.3075
H 3.1498 -2.2790 -1.0120
H 1.5537 1.3369 0.9046
C -0.7107 1.4890 -2.5559
O -0.3760 -1.1393 2.1013
H 0.0267 -0.4361 -3.2221
H 3.6886 -0.5850 -1.2801
C 1.1751 0.2636 -1.5636
O 2.7873 -0.8783 0.4644
C 0.6214 0.7693 0.9421
H 0.0454 2.6327 -0.8819
H -2.9692 -1.3465 2.5106
C 2.8949 -1.2244 -0.8872
C -0.5859 1.7549 -1.0496
H 1.9967 0.9794 -1.4319
C 0.8403 -0.4711 1.8025
O -3.0511 1.6650 -2.4951
H 1.3139 -0.1554 2.7400
H -0.5720 -0.3259 -0.4775
H -2.0613 -0.0030 -2.3851
H -2.9058 -1.0002 4.2433
N -1.9620 0.8383 -2.9482
H -1.5523 1.9546 -0.5898
H 1.0958 0.8816 -3.6608
H -1.3345 0.4670 2.9912
C -2.3407 -1.3895 3.3978
H 2.0963 -2.2246 1.8626
C -1.0841 -0.5798 3.1913
H -0.4528 -0.6044 4.0868
C 1.7064 -1.5207 1.1265
H -0.1034 1.4005 1.4622
H -0.6519 2.4101 -3.1320

ON[C@]1(/C=N/c2cnsn2)CCNC[C@H]1CCCc1ccccn1, C16H22N6OS

Vibrational wavenumbers, cm⁻¹: 8, 22, 41, 42, 50, 55, 72, 81, 94, 109, 158, 169, 182, 188, 226, 239, 267, 293, 298, 332, 341, 359, 368, 379, 394, 409, 466, 490, 509, 530, 535, 560, 590, 608, 632, 658, 692, 712, 740, 749, 761, 778, 783, 791, 822, 823, 848, 874, 891, 895, 900, 911, 912, 938, 974, 981, 992, 999, 1010, 1011, 1013, 1030, 1044, 1049, 1060, 1070, 1074, 1096, 1116, 1146, 1155, 1166, 1177, 1203, 1215, 1218, 1228, 1246, 1254, 1273, 1280, 1296, 1319, 1333, 1340, 1342, 1354, 1358, 1360, 1370, 1375, 1376, 1394, 1406, 1417, 1426, 1469, 1481, 1483, 1486, 1492, 1495, 1498, 1500, 1503, 1510, 1514, 1619, 1639, 1688, 2986, 3021, 3034, 3038, 3042, 3048, 3049, 3055, 3078, 3094, 3094, 3098, 3100, 3106, 3169, 3182, 3196, 3210, 3230, 3453, 3520, 3833
Zero-point energy: 10.361 eV
Entropy at 298.15 K (vibrations below 60 cm^-1 counted as 60): 655.4 J/(mol K)
Rotational constants (GHz): 0.306, 0.181, 0.131

46
C16H22N6OS
H -0.3767 2.0632 -0.5157
N -2.0911 2.9278 1.3756
C -0.4265 -1.0811 1.3186
C 1.1749 0.0974 -2.8363
H 3.5873 -1.4650 1.6843
H -2.4749 -0.7496 4.1961
H -2.4099 2.0892 3.2374
C 3.3487 -0.5179 -2.0235
C 0.0885 1.1065 -3.0926
H 0.2771 1.4818 1.9059
C 1.7782 -2.1133 -2.8364
C -1.3203 0.0938 1.6118
C 3.0298 -1.8404 -2.2973
H 0.1646 0.4119 -0.5007
C 1.5698 -2.1777 1.0819
N 1.0592 -3.2715 0.5353
N 3.5159 -3.3834 0.8551
H -3.0378 2.3529 -0.3827
H 4.3089 -0.2577 -1.6000
H -0.9313 -1.9810 0.9510
H -2.9753 -1.0687 1.7378
H 3.7252 -2.6417 -2.0949
H -1.4691 -0.1376 -2.3244
C -0.6333 1.1826 2.4270
C -0.7080 1.0351 -0.6933
H -0.3239 0.7684 3.3874
C -1.8419 0.6802 0.2744
H -3.6347 1.5856 1.0835
C -1.1007 0.8765 -2.1568
O -2.0617 -1.1827 3.4463
C -1.5589 2.3816 2.6205
H 2.6156 1.5061 -2.0942
H -1.0334 3.1777 3.1471
N -2.5098 -0.3885 2.3335
H -0.2402 1.0121 -4.1281
H -2.4606 -0.0918 -0.2018
H -1.9094 1.5636 -2.4156
H 0.4850 2.1147 -2.9573
N 0.8403 -1.0380 1.4489
H 1.4921 -3.1328 -3.0631
C 2.9792 -2.2480 1.2588
C 2.4078 0.4651 -2.2995
S 2.2905 -4.2935 0.2822
N 0.8639 -1.1783 -3.1019
H -1.3419 3.3630 0.8526
C -2.7313 1.9031 0.5630

ON[C@]1(/C=N\c2cnsn2)CCNC[C@@H]1CCCc1ccccn1, C16H22N6OS

Vibrational wavenumbers, cm⁻¹: 6, 13, 28, 31, 51, 62, 68, 81, 103, 118, 140, 161, 187, 198, 222, 247, 292, 310, 326, 341, 344, 355, 367, 380, 410, 445, 471, 494, 516, 524, 551, 580, 588, 596, 617, 634, 678, 719, 732, 739, 759, 776, 785, 798, 806, 820, 829, 850, 884, 889, 898, 901, 905, 945, 964, 982, 988, 996, 1009, 1011, 1011, 1020, 1032, 1040, 1056, 1070, 1107, 1112, 1123, 1144, 1153, 1167, 1182, 1190, 1206, 1208, 1231, 1248, 1256, 1275, 1286, 1304, 1328, 1338, 1345, 1350, 1352, 1359, 1362, 1374, 1375, 1384, 1388, 1401, 1418, 1434, 1468, 1472, 1478, 1484, 1487, 1495, 1500, 1507, 1514, 1516, 1526, 1618, 1641, 1732, 3008, 3019, 3028, 3037, 3044, 3054, 3059, 3065, 3087, 3094, 3096, 3105, 3112, 3118, 3171, 3182, 3197, 3212, 3228, 3500, 3503, 3832
Zero-point energy: 10.374 eV
Entropy at 298.15 K (vibrations below 60 cm^-1 counted as 60): 653.3 J/(mol K)
Rotational constants (GHz): 0.269, 0.164, 0.132

46
C16H22N6OS
H -1.0709 -0.8652 -1.8686
C 2.0411 0.8256 1.9515
H 4.2156 1.0843 2.3885
N 2.0171 1.2545 0.6290
C -2.9534 2.6249 0.3461
N 1.5788 -1.2979 -1.8829
C 2.4149 -1.8375 0.4104
H 1.3523 -2.2782 -2.0088
C -2.4042 -0.4595 -0.2228
C 0.0019 -1.2581 -0.0274
C -1.9627 4.4934 -0.7582
N 0.6500 -3.5746 0.7352
C 1.7687 0.5032 -0.3665
C -1.9517 3.7270 -1.9141
H 0.5358 -3.3646 1.7202
H -0.0667 -0.9148 1.0082
O 2.9752 -1.2337 -2.2366
N 0.9581 0.4971 2.6314
C -3.3622 0.4977 -0.9388
S 1.4343 0.1949 4.1662
H -1.2870 -2.9387 0.3635
C 1.4678 -0.9846 -0.4494
H -2.3192 -0.1660 0.8280
H -1.5620 4.1354 -2.8379
C -1.0154 -0.4697 -0.8519
H 2.9630 -0.6851 -3.0237
H 3.4418 -1.6914 0.0753
H -0.2999 -3.1438 -1.0604
C 3.2293 0.8321 2.7461
H -2.8394 -1.4603 -0.2369
H 2.1814 -3.7054 -0.6578
H -3.4438 0.2262 -1.9908
C -2.4782 3.9247 0.4004
H -2.5093 4.4840 1.3248
C -0.2873 -2.7649 -0.0325
H 2.3519 -1.5116 1.4491
N -2.4027 2.4696 -1.9793
C 2.0317 -3.3134 0.3521
H -0.6748 0.5631 -0.9522
N 3.0320 0.4795 3.9978
H 2.6878 -3.8897 1.0033
H 1.7566 1.0024 -1.3328
C -2.8985 1.9254 -0.8620
H -4.3541 0.4135 -0.4911
H -3.3632 2.1472 1.2256
H -1.5805 5.5033 -0.7690